Isomers of C5H9Cl, computed (gas phase, 298.15 K, ±1.2 kJ/mol):

isomer: relative enthalpy (kJ/mol)
ClCCC1CC1: 93
C[C@@H](Cl)C1CC1: 80
C=CCCCCl: 67
CCC/C=C\Cl: 65
C=C[C@@H](C)CCl: 64
CC/C=C/CCl: 63
C=C[C@@H](Cl)CC: 60
CC(C)/C=C\Cl: 59
C=C(C)CCCl: 57
C=CC[C@@H](C)Cl: 56
C=C(C)[C@@H](C)Cl: 47
ClC1CCCC1: 0